## Conformers, calculated (gas phase, atoms numbered as in the SMILES, hydrogens last, ±0.004 eV)

### CP(C)CC(=O)OC(=O)CCC#N

| conformer | shape | energy above the lowest (eV) |
| --- | --- | --- |
| 1 | C1-P2-C4-C5 -50°; P2-C4-C5-O6 -86°; C4-C5-O7-C8 -144°; C5-O7-C8-O9 24°; O7-C8-C10-C11 -155° | 0.000 |
| 2 | C1-P2-C4-C5 60°; P2-C4-C5-O6 -80°; C4-C5-O7-C8 160°; C5-O7-C8-O9 -31°; O7-C8-C10-C11 174° | 0.034 |
| 3 | C1-P2-C4-C5 171°; P2-C4-C5-O6 -126°; C4-C5-O7-C8 39°; C5-O7-C8-O9 21°; O7-C8-C10-C11 -6° | 0.061 |
| 4 | C1-P2-C4-C5 68°; P2-C4-C5-O6 -73°; C4-C5-O7-C8 -22°; C5-O7-C8-O9 -11°; O7-C8-C10-C11 -171° | 0.092 |
| 5 | C1-P2-C4-C5 -60°; P2-C4-C5-O6 81°; C4-C5-O7-C8 177°; C5-O7-C8-O9 4°; O7-C8-C10-C11 -166° | 0.111 |

### CP(C)CC(=O)OC(=O)COc1ccccc1

| conformer | shape | energy above the lowest (eV) |
| --- | --- | --- |
| 1 | C1-P2-C4-C5 -69°; P2-C4-C5-O6 -95°; C4-C5-O7-C8 162°; C5-O7-C8-O9 -38°; O7-C8-C10-O11 -25° | 0.000 |
| 2 | C1-P2-C4-C5 175°; P2-C4-C5-O6 -134°; C4-C5-O7-C8 152°; C5-O7-C8-O9 138°; O7-C8-C10-O11 -20° | 0.055 |
| 3 | C1-P2-C4-C5 -165°; P2-C4-C5-O6 -69°; C4-C5-O7-C8 160°; C5-O7-C8-O9 -32°; O7-C8-C10-O11 -15° | 0.109 |
| 4 | C1-P2-C4-C5 -45°; P2-C4-C5-O6 -20°; C4-C5-O7-C8 -165°; C5-O7-C8-O9 -135°; O7-C8-C10-O11 28° | 0.139 |

### CP(C)CC(=O)OC(=O)CS

| conformer | shape | energy above the lowest (eV) |
| --- | --- | --- |
| 1 | C1-P2-C4-C5 -46°; P2-C4-C5-O6 -86°; C4-C5-O7-C8 -145°; C5-O7-C8-O9 18°; O7-C8-C10-S11 -84° | 0.000 |
| 2 | C1-P2-C4-C5 81°; P2-C4-C5-O6 -86°; C4-C5-O7-C8 -165°; C5-O7-C8-O9 -126°; O7-C8-C10-S11 65° | 0.027 |
| 3 | C1-P2-C4-C5 175°; P2-C4-C5-O6 -13°; C4-C5-O7-C8 159°; C5-O7-C8-O9 152°; O7-C8-C10-S11 -46° | 0.076 |
| 4 | C1-P2-C4-C5 -165°; P2-C4-C5-O6 120°; C4-C5-O7-C8 -34°; C5-O7-C8-O9 -16°; O7-C8-C10-S11 -55° | 0.083 |

### CP(C)CC(=O)OC(=O)C[N+](=O)[O-]

| conformer | shape | energy above the lowest (eV) |
| --- | --- | --- |
| 1 | C1-P2-C4-C5 56°; P2-C4-C5-O6 -86°; C4-C5-O7-C8 -146°; C5-O7-C8-O9 16°; O7-C8-C10-N11 -44° | 0.000 |
| 2 | C1-P2-C4-C5 55°; P2-C4-C5-O6 -83°; C4-C5-O7-C8 171°; C5-O7-C8-O9 124°; O7-C8-C10-N11 -42° | 0.029 |
| 3 | C1-P2-C4-C5 -59°; P2-C4-C5-O6 -88°; C4-C5-O7-C8 175°; C5-O7-C8-O9 -118°; O7-C8-C10-N11 41° | 0.038 |
| 4 | C1-P2-C4-C5 -179°; P2-C4-C5-O6 -85°; C4-C5-O7-C8 -167°; C5-O7-C8-O9 -155°; O7-C8-C10-N11 160° | 0.079 |
| 5 | C1-P2-C4-C5 -86°; P2-C4-C5-O6 -99°; C4-C5-O7-C8 -167°; C5-O7-C8-O9 -158°; O7-C8-C10-N11 157° | 0.088 |